Effects of one substituent, calculated (gas phase)

Length of the C-C bond

| substituent | molecule | length of the C-C bond (Å) |
| --- | --- | --- |
| allyl | C=CCCC(=N)O | 1.499 |
| phenoxy | N=C(O)COc1ccccc1 | 1.502 |
| chloro | N=C(O)CCl | 1.505 |
| 2-furyl | N=C(O)Cc1ccco1 | 1.509 |
| ethynyl | C#CCC(=N)O | 1.509 |

Length of the C-O bond

| substituent | molecule | length of the C-O bond (Å) |
| --- | --- | --- |
| isopropyl | CC(C)[SiH2]OCS | 1.405 |
| H | [SiH3]OCS | 1.408 |
| acetoxy | CC(=O)O[SiH2]OCS | 1.414 |
| carboxy | O=C(O)[SiH2]OCS | 1.417 |
| methylsulfonyl | CS(=O)(=O)[SiH2]OCS | 1.423 |

Length of the C-S bond

| substituent | molecule | length of the C-S bond (Å) |
| --- | --- | --- |
| nitro | O=[N+]([O-])CNS(=O)(=O)c1cccc(F)c1 | 1.760 |
| fluoro | O=S(=O)(NCF)c1cccc(F)c1 | 1.763 |
| ethynyl | C#CCNS(=O)(=O)c1cccc(F)c1 | 1.766 |
| acetyl | CC(=O)CNS(=O)(=O)c1cccc(F)c1 | 1.767 |
| cyclopropyl | O=S(=O)(NCC1CC1)c1cccc(F)c1 | 1.769 |